## Calculated bonds broken and formed (isolated molecules, 298.15 K, bond dissociation enthalpies in kJ/mol, machine-learned potential, ±1.9 kJ/mol)

O=CCC(S)CF + N -> NCC=O + FCCS: ΔH 45.9 kJ/mol
  broken: C-C in O=CCC(S)CF 323.1, N-H in N 448.6
  formed: C-N in NCC=O 331.9, C-H in FCCS 393.9